**Geometry (computed, isolated molecules, Å, at the energy minimum)**

32
C13H17NO
H -1.66 0.04 2.66
C 1.31 -1.55 -1.08
H 0.96 -0.35 -3.51
C 0.21 -0.06 -2.78
H -0.23 0.28 0.64
H 1.12 1.30 3.19
H 1.94 0.53 1.83
H -0.75 0.00 -3.29
C -0.15 1.00 1.46
C -1.14 -2.41 -0.11
H 2.17 -2.79 0.45
H -2.10 -2.74 0.27
C 0.14 -1.08 -1.68
C 1.26 -2.44 -0.00
O -1.67 1.61 -1.44
C 1.00 0.59 2.38
H 0.45 3.12 1.59
C -1.09 -1.52 -1.18
H -0.02 -3.55 1.32
H 1.53 1.30 -1.71
C 0.12 2.36 0.89
C -0.50 1.85 -1.30
H -1.46 1.76 3.01
H 0.67 2.04 -3.04
H -2.00 -1.15 -1.63
H 0.80 -0.39 2.81
H -2.30 1.26 1.54
C 0.03 -2.86 0.49
C 0.57 1.32 -2.23
H 2.27 -1.23 -1.46
C -1.48 1.02 2.21
N -0.02 2.73 -0.32

Structure: CC(C)/C=N\C(=O)CCc1ccccc1

16
C3H6BNO4S
C 0.58 1.81 -0.16
H 1.69 0.23 2.16
B -0.93 -1.94 -1.19
H -1.58 -3.50 -2.13
N -0.25 -0.24 0.65
O 0.12 0.55 -0.47
H 0.83 3.26 1.33
H -1.00 -1.98 1.12
O -1.46 -3.18 -1.23
S 2.18 1.46 2.05
H -0.18 1.90 1.86
O -0.62 -1.29 -2.33
C 0.70 2.18 1.29
C -0.72 -1.36 0.27
H -0.24 -0.42 -2.16
O 0.88 2.52 -1.07

Structure: O=C(CS)O/N=C\B(O)O

23
C8H10BNO3
H -1.81 -0.90 -1.46
O 3.20 0.16 -1.47
H 3.18 -1.93 -0.29
O 1.55 2.21 -1.93
N -0.21 2.41 -0.54
H -2.94 -1.46 2.64
H 0.33 -0.18 -2.02
H -0.19 3.41 -0.65
C -0.05 -0.24 1.35
O 2.27 -1.63 -0.26
C -1.57 -0.83 -0.40
C 0.66 0.17 -1.04
H 0.91 0.14 1.67
C -0.33 -0.32 -0.01
C 0.71 1.68 -1.20
B 2.13 -0.44 -0.91
H -0.74 -0.57 3.35
H -3.46 -1.64 0.22
C -2.51 -1.24 0.54
H 2.92 1.01 -1.86
H -0.88 1.97 0.06
C -2.21 -1.14 1.90
C -0.98 -0.64 2.30

Structure: NC(=O)[C@@H](B(O)O)c1ccccc1

41
C14H18N4O5
N -2.25 -4.21 -3.27
N -1.53 1.97 3.00
H 0.02 0.85 -0.45
H 2.22 2.60 2.06
H 1.36 -0.75 4.01
H 3.74 3.38 -0.98
C -0.77 -1.40 -1.40
C -0.05 0.77 1.61
O 1.38 2.27 -0.93
C -0.17 -0.66 -2.42
C -1.42 -2.59 -1.69
H 0.41 2.56 3.68
C -0.90 -2.31 -4.03
H -0.54 3.83 2.89
H -2.03 0.03 2.35
C -0.32 2.77 2.89
H 4.00 3.25 0.78
H 4.05 1.80 -0.26
C -1.17 0.62 2.68
H 0.24 -0.57 -4.52
H -0.94 -2.68 -5.04
C 2.09 2.54 0.03
C 0.60 -0.69 3.25
H -2.00 2.04 3.89
O -1.04 -1.78 0.94
O -1.79 -4.89 -4.43
H -2.57 -4.93 -4.98
O -0.52 -0.03 3.77
H -1.87 -3.15 -0.88
N 1.58 2.64 1.29
H 0.32 -1.67 2.85
H -2.14 -4.87 -2.51
O 1.08 0.14 2.20
C -0.23 -1.13 -3.72
H -0.41 2.71 0.76
C 0.21 2.29 1.55
C -0.73 -1.00 0.05
N -0.35 0.28 0.30
H 0.38 0.25 -2.22
C 3.57 2.77 -0.10
C -1.50 -3.04 -3.01

Structure: CC(=O)N[C@@H]1CN[C@@H]2OCO[C@@]21NC(=O)c1cccc(NO)c1

28
C13H10N2O2S
H 2.46 -0.58 2.10
C -2.23 -1.72 0.39
H 0.70 -3.24 0.65
H -0.26 3.68 -2.91
C -0.05 2.99 -2.11
O 0.42 -1.27 3.03
C -0.86 1.54 -0.34
C 0.85 0.32 1.04
H 4.20 0.60 0.74
H -2.13 2.66 -1.63
C -1.20 -3.55 -0.40
C -0.30 -2.91 0.42
C 2.17 0.09 1.31
S -0.33 -0.59 2.02
C -1.11 2.41 -1.38
C 1.25 2.71 -1.78
H -3.19 -3.05 -0.91
N 2.86 1.58 -0.45
C 0.48 1.22 0.01
H -1.11 -4.45 -0.97
C -0.96 -1.76 0.92
H 2.09 3.14 -2.31
O -1.40 0.30 2.39
H -3.03 -1.01 0.54
N -2.36 -2.81 -0.41
H -1.67 1.13 0.23
C 3.15 0.76 0.53
C 1.54 1.81 -0.72

Structure: O=S(=O)(c1cc[nH]c1)c1ccnc2ccccc12

12
C3H3N3O2S
H -0.58 -0.94 1.64
N 1.01 0.28 0.48
O 2.15 0.09 2.42
C -0.05 0.11 -0.36
N 0.04 0.66 -1.61
C -1.07 0.38 -2.24
H 1.79 0.80 0.13
N -1.13 -0.55 -0.02
O 0.13 -0.85 2.30
H -1.28 0.69 -3.25
S -2.17 -0.52 -1.30
C 1.15 -0.16 1.81

Structure: O=C(O)Nc1ncsn1